Conformers, calculated (isolated molecules, atoms numbered as in the SMILES, hydrogens last, from a machine-learned potential, ±0.1 kcal/mol):

COc1nc(C(=O)O)ncc1Br:

| conformer | shape | energy above the lowest (kcal/mol) |
| --- | --- | --- |
| 1 | C1-O2-C3-N4 0°; N4-C5-C6-O7 0°; C5-C6-O8-H16 0°; hydrogen bond O8-H···N9 1.98 Å | 0.00 |
| 2 | C1-O2-C3-N4 0°; N4-C5-C6-O7 180°; C5-C6-O8-H16 0°; hydrogen bond O8-H···N4 1.98 Å | 2.37 |
| 3 | C1-O2-C3-N4 0°; N4-C5-C6-O7 0°; C5-C6-O8-H16 -180° | 2.83 |
| 4 | C1-O2-C3-N4 0°; N4-C5-C6-O7 180°; C5-C6-O8-H16 -180° | 3.33 |

COc1nc(C(=O)O[C@@H](C)Br)n(C(N)=O)n1:

| conformer | shape | energy above the lowest (kcal/mol) |
| --- | --- | --- |
| 1 | C1-O2-C3-N4 -180°; N4-C5-C6-O7 74°; C5-C6-O8-C9 -174°; C6-O8-C9-C10 152°; C5-N12-C13-N14 -179° | 0.00 |
| 2 | C1-O2-C3-N4 0°; N4-C5-C6-O7 77°; C5-C6-O8-C9 -177°; C6-O8-C9-C10 92°; C5-N12-C13-N14 -180° | 0.92 |
| 3 | C1-O2-C3-N4 180°; N4-C5-C6-O7 78°; C5-C6-O8-C9 -177°; C6-O8-C9-C10 90°; C5-N12-C13-N14 -179° | 1.04 |
| 4 | C1-O2-C3-N4 -180°; N4-C5-C6-O7 -77°; C5-C6-O8-C9 174°; C6-O8-C9-C10 89°; C5-N12-C13-N14 178° | 1.52 |
| 5 | C1-O2-C3-N4 1°; N4-C5-C6-O7 -75°; C5-C6-O8-C9 173°; C6-O8-C9-C10 90°; C5-N12-C13-N14 178° | 1.57 |

COc1nc(C(C)=O)cn1/C=C(C#N)\C=N\O:

| conformer | shape | energy above the lowest (kcal/mol) |
| --- | --- | --- |
| 1 | C1-O2-C3-N4 1°; N4-C5-C6-C7 -1°; C9-N10-C11-C12 30°; C11-C12-C15-N16 -172°; C15-N16-O17-H27 -180° | 0.00 |
| 2 | C1-O2-C3-N4 1°; N4-C5-C6-C7 -1°; C9-N10-C11-C12 15°; C11-C12-C15-N16 36°; C15-N16-O17-H27 -180° | 1.76 |